## Computed acidities (gas phase, 298.15 K, ±2 kJ/mol)

### CSc1c[nH]c2cc(C#N)ccc12

| ion formed | atom | deprotonation enthalpy (kJ/mol) |
| --- | --- | --- |
| CSc1c[n-]c2cc(C#N)ccc12 | N | 1383 |

### CSc1c[nH]c2cc(C(C)=O)ccc12

| ion formed | atom | deprotonation enthalpy (kJ/mol) |
| --- | --- | --- |
| CSc1c[n-]c2cc(C(C)=O)ccc12 | N | 1401 |
| [CH2-]C(=O)c1ccc2c(SC)c[nH]c2c1 | C | 1515 |